# Computed vibrations (gas phase, harmonic)

## C[Si](C)(C)[C@H]1O[C@@H](NN)CS1, C6H16N2OSSi

Vibrational wavenumbers, cm⁻¹: 36, 62, 69, 113, 134, 140, 153, 160, 169, 184, 186, 216, 225, 270, 325, 356, 398, 498, 527, 592, 612, 647, 682, 706, 712, 761, 768, 776, 800, 817, 867, 869, 880, 895, 941, 981, 1066, 1071, 1139, 1183, 1197, 1215, 1253, 1286, 1289, 1296, 1310, 1333, 1370, 1394, 1455, 1460, 1462, 1467, 1470, 1478, 1489, 1520, 1678, 2980, 3015, 3028, 3028, 3032, 3069, 3110, 3112, 3114, 3115, 3116, 3124, 3140, 3468, 3531, 3576
Zero-point energy: 592 kJ/mol
Entropy at 298.15 K (vibrations below 60 cm^-1 counted as 60): 510.9 J/(mol K)
Rotational constants (GHz): 1.232, 0.549, 0.441

## C[Si](C)(C)[C@H]1OC[C@H]2CCCC[C@H]21, C11H22OSi

Vibrational wavenumbers, cm⁻¹: 47, 73, 89, 111, 139, 151, 157, 165, 178, 186, 200, 214, 228, 293, 303, 341, 365, 441, 465, 590, 606, 639, 651, 680, 701, 706, 757, 770, 788, 796, 830, 862, 866, 870, 874, 899, 924, 951, 960, 990, 1027, 1047, 1065, 1071, 1102, 1120, 1162, 1170, 1206, 1215, 1253, 1278, 1284, 1286, 1293, 1302, 1306, 1316, 1340, 1350, 1352, 1374, 1385, 1389, 1405, 1413, 1457, 1461, 1463, 1468, 1471, 1479, 1489, 1494, 1497, 1508, 1533, 2911, 3014, 3019, 3025, 3025, 3026, 3027, 3030, 3031, 3035, 3047, 3062, 3070, 3074, 3076, 3083, 3106, 3109, 3109, 3111, 3115, 3127
Zero-point energy: 819 kJ/mol
Entropy at 298.15 K (vibrations below 60 cm^-1 counted as 60): 513.8 J/(mol K)
Rotational constants (GHz): 1.281, 0.456, 0.405

## C[Si](C)(C)[C@H]1OC[C@@H]2CCCC[C@H]21, C11H22OSi

Vibrational wavenumbers, cm⁻¹: 53, 66, 95, 136, 145, 158, 159, 179, 188, 197, 206, 213, 236, 297, 327, 336, 363, 430, 475, 513, 593, 608, 661, 679, 698, 700, 712, 766, 781, 805, 854, 859, 862, 865, 880, 884, 911, 942, 962, 989, 1057, 1071, 1079, 1102, 1111, 1139, 1156, 1176, 1212, 1228, 1247, 1275, 1283, 1285, 1287, 1292, 1302, 1324, 1328, 1346, 1362, 1375, 1378, 1388, 1406, 1418, 1456, 1462, 1462, 1469, 1471, 1479, 1490, 1492, 1495, 1506, 1525, 2971, 2986, 2992, 3015, 3019, 3024, 3024, 3026, 3027, 3029, 3029, 3071, 3073, 3077, 3083, 3092, 3104, 3106, 3108, 3114, 3120, 3123
Zero-point energy: 819 kJ/mol
Entropy at 298.15 K (vibrations below 60 cm^-1 counted as 60): 510.3 J/(mol K)
Rotational constants (GHz): 1.143, 0.503, 0.419